Enthalpies of isomers, calculated (isolated molecules, 298.15 K)

C10H12O2 (±0.9 kJ/mol)

isomer: enthalpy above the lowest of these (kJ/mol)
- Cc1ccc([C@@H](O)/C=C/O)cc1: 11.4
- Cc1ccc([C@@H](O)/C=C\O)cc1: 0.0

C5H9NOS (±0.8 kJ/mol)

- C[S@@](=O)/C=C\C=C/N: 13.1
- C[S@@](=O)/C=C\C=C\N: 8.7
- C[S@@](=O)/C=C/C=C\N: 0.7
- C[S@@](=O)/C=C/C=C/N: 0.0

C7H10O5S (±2 kJ/mol)

- CC(=O)COC(=O)/C=C/S(C)(=O)=O: 56.2
- CC(=O)OCC(=O)/C=C/S(C)(=O)=O: 55.2
- CC(=O)/C=C/C(=O)OCS(C)(=O)=O: 54.1
- CC(=O)OC(=O)/C=C/[C@@H](O)[S@](C)=O: 47.5
- C[S@@](=O)CC(=O)C(=O)CCC(=O)O: 15.4
- CS(=O)(=O)CC(=O)/C=C/CC(=O)O: 0.0